Tautomeric equilibria (calculated, gas phase, 298.15 K, ±0.2 to 0.7 kcal/mol):

| tautomer A | tautomer B | ΔH (A to B) (kcal/mol) | ΔG (A to B) (kcal/mol) |
| --- | --- | --- | --- |
| CC=CC(=O)CN(C)C | CC=CC(O)=CN(C)C | 4.2 | 4.6 |
| CC=CC(=O)CN(C)C | C=CCC(O)=CN(C)C | 9.8 | 10.1 |
| CC=CC(=O)CN(C)C | C=CC=C(O)CN(C)C | 5.7 | 6.7 |
| CC=CC(=O)CN(C)C | C=CCC(=O)CN(C)C | 4.3 | 4.4 |
| C#CCCC(=O)OC(=O)CS(C)(=O)=O | C#CCC=C(O)OC(=O)CS(C)(=O)=O | 17.2 | 17.1 |
| C#CCCC(=O)OC(=O)CS(C)(=O)=O | C#CCCC(=O)OC(O)=CS(C)(=O)=O | 10.1 | 9.8 |
| C#CCCC(=O)OC(=O)CS(C)(=O)=O | C#CCC=C(O)OC(O)=CS(C)(=O)=O | 34.0 | 34.0 |
| COC(=O)c1ccc(C(N)=O)o1 | COC(=O)c1ccc(C(=N)O)o1 | 12.2 | 12.7 |
| CC#CC1CCC(C#N)C1=O | CC#CC1CCC(C#N)=C1O | 3.2 | 3.1 |
| CC#CC1CCC(C#N)C1=O | CC#CC1=C(O)C(C#N)CC1 | 1.8 | 1.6 |
| NCC(N)=S | NC=C(N)S | 13.2 | 12.5 |
| NCC(N)=S | N=CC(N)S | 15.4 | 15.2 |
| NCC(N)=S | N=C(S)CN | 10.3 | 10.2 |
| Fc1cnoc1S | Fc1c[nH]oc1=S | 9.3 | 10.1 |
| Fc1cnoc1S | FC1C=NOC1=S | 7.3 | 7.7 |
| CC(=O)Nc1cc2cccc(C3CC3)c2[nH]1 | CC(=O)NC1=Nc2c(cccc2C2CC2)C1 | 3.3 | 3.2 |
| CC(=O)Nc1cc2cccc(C3CC3)c2[nH]1 | CC(O)=NC1=Nc2c(cccc2C2CC2)C1 | 8.3 | 9.2 |
| CC(=O)Nc1cc2cccc(C3CC3)c2[nH]1 | C=C(O)N=C1Cc2cccc(C3CC3)c2N1 | 25.9 | 26.6 |
| CC(=O)Nc1cc2cccc(C3CC3)c2[nH]1 | C=C(O)NC1=Nc2c(cccc2C2CC2)C1 | 23.4 | 24.2 |
| O=C(O)CC=CCC(F)(F)F | OC(O)=CC=CCC(F)(F)F | 19.9 | 19.9 |